Calculated positions (Å), relaxed positions (Å), forces (eV/Å, ±0.009) and work on the way back, half of force times distance (eV), distorted molecules. Atoms in the order of the SMILES, hydrogens last

O=C[C@H](S)Cc1ccc(C(F)(F)F)cc1:

atom	x (Å)	y (Å)	z (Å)	x0 (Å)	y0 (Å)	z0 (Å)	Fx (eV/Å)	Fy (eV/Å)	Fz (eV/Å)	work (eV)
O1	-2.582	0.171	-1.921	-2.582	0.171	-1.921	-0.032	-0.044	0.002	0.000
C2	-2.017	1.237	-1.939	-2.017	1.237	-1.939	0.006	-0.017	-0.001	0.000
C3	-0.535	1.389	-2.193	-0.535	1.389	-2.193	0.377	0.044	-0.141	0.000
S4	-0.409	2.056	-3.885	-0.409	2.056	-3.885	-0.047	0.025	0.025	0.000
C5	0.265	0.108	-1.975	0.265	0.108	-1.975	3.233	0.481	-1.315	0.000
C6	0.381	-0.231	-0.512	0.381	-0.231	-0.512	0.301	0.099	-0.155	0.000
C7	1.389	0.352	0.257	1.389	0.352	0.257	0.013	0.034	0.078	0.000
C8	1.499	0.081	1.613	1.499	0.081	1.613	-0.005	0.010	-0.015	0.000
C9	0.591	-0.784	2.214	0.591	-0.784	2.214	-0.012	-0.004	0.003	0.000
C10	0.734	-1.116	3.669	0.734	-1.116	3.669	-0.011	-0.029	0.013	0.000
F11	-0.438	-1.436	4.228	-0.438	-1.436	4.228	0.015	0.005	-0.006	0.000
F12	1.243	-0.095	4.368	1.243	-0.095	4.368	-0.002	0.002	-0.006	0.000
F13	1.553	-2.161	3.861	1.553	-2.161	3.861	-0.007	0.012	-0.007	0.000
C14	-0.416	-1.377	1.462	-0.416	-1.377	1.462	0.025	0.018	0.048	0.000
C15	-0.520	-1.098	0.106	-0.520	-1.098	0.106	-0.053	-0.036	-0.114	0.000
H16	-2.570	2.182	-1.822	-2.570	2.182	-1.822	0.017	-0.002	0.000	0.000
H17	-0.154	2.199	-1.567	-0.154	2.199	-1.567	-0.006	-0.004	-0.001	0.000
H18	-0.996	1.010	-4.481	-0.996	1.010	-4.481	0.004	-0.009	0.000	0.000
H19	1.553	0.290	-2.532	1.256	0.248	-2.404	-4.067	-0.581	1.715	0.726
H20	-0.225	-0.703	-2.516	-0.225	-0.703	-2.516	0.264	0.027	-0.116	0.000
H21	2.100	1.019	-0.213	2.100	1.019	-0.213	-0.011	-0.030	-0.015	0.000
H22	2.283	0.537	2.201	2.283	0.537	2.201	-0.010	-0.002	-0.005	0.000
H23	-1.119	-2.047	1.934	-1.119	-2.047	1.934	-0.006	-0.002	-0.001	0.000
H24	-1.312	-1.545	-0.479	-1.312	-1.545	-0.479	0.013	0.002	0.017	0.000

Sum of the work: 0.726 eV. Energy above the relaxed shape: 0.986 eV

CC(C)c1ccc(-c2ccco2)s1:

atom	x (Å)	y (Å)	z (Å)	x0 (Å)	y0 (Å)	z0 (Å)	Fx (eV/Å)	Fy (eV/Å)	Fz (eV/Å)	work (eV)
C1	0.657	2.307	2.456	0.616	2.327	2.485	-2.590	1.919	0.764	0.083
C2	1.124	2.273	1.048	1.147	2.289	1.053	1.331	1.707	-0.017	0.029
C3	0.529	3.391	0.213	0.534	3.414	0.220	0.321	1.862	0.528	0.024
C4	0.929	0.996	0.441	0.930	0.947	0.418	0.692	-4.253	-1.886	0.126
C5	1.905	0.062	-0.007	1.869	0.060	-0.027	-2.985	0.621	0.079	0.052
C6	1.337	-1.120	-0.581	1.314	-1.128	-0.575	-0.679	0.966	0.736	0.006
C7	-0.044	-1.135	-0.537	-0.055	-1.131	-0.542	1.013	0.615	0.103	-0.005
C8	-0.937	-2.136	-1.012	-0.953	-2.162	-1.004	-1.873	-1.014	0.129	0.029
C9	-2.336	-2.256	-0.992	-2.310	-2.286	-1.013	3.176	-2.383	-1.591	0.094
C10	-2.577	-3.563	-1.634	-2.593	-3.553	-1.613	-0.970	1.546	0.984	0.026
C11	-1.393	-4.093	-1.936	-1.392	-4.099	-1.921	1.484	-0.042	0.302	0.003
O12	-0.357	-3.266	-1.529	-0.379	-3.266	-1.557	-0.871	0.182	-0.375	0.015
S13	-0.648	0.300	0.165	-0.661	0.322	0.161	0.005	0.668	0.285	0.007
H14	1.048	1.573	3.087	1.057	1.535	3.088	0.784	-1.313	0.703	0.029
H15	0.843	3.282	2.941	0.843	3.286	2.949	0.126	-0.287	-0.333	-0.002
H16	-0.469	2.205	2.502	-0.467	2.196	2.494	1.038	-0.044	-0.134	0.002
H17	2.208	2.428	1.048	2.230	2.430	1.083	0.063	-0.002	0.050	0.002
H18	0.781	4.415	0.662	0.755	4.383	0.669	-0.448	-1.399	-0.456	0.027
H19	0.901	3.421	-0.807	0.920	3.405	-0.798	0.115	-0.265	-0.042	0.003
H20	-0.545	3.289	0.167	-0.550	3.305	0.170	-0.384	0.088	0.018	0.002
H21	2.930	0.257	0.032	2.929	0.256	0.041	1.362	0.278	0.130	0.000
H22	1.875	-1.943	-0.964	1.888	-1.948	-0.978	0.596	-0.585	-0.351	0.008
H23	-3.014	-1.550	-0.660	-3.014	-1.564	-0.638	-1.155	1.086	0.554	-0.002
H24	-3.541	-4.019	-1.759	-3.557	-3.994	-1.788	-0.009	-0.048	-0.181	0.002
H25	-1.067	-5.028	-2.361	-1.096	-5.025	-2.376	-0.141	0.096	-0.001	0.002

Sum of the work: 0.561 eV. Energy above the relaxed shape: 0.561 eV

CC#CC(=O)C(=O)C(C)(C)C:

atom	x (Å)	y (Å)	z (Å)	x0 (Å)	y0 (Å)	z0 (Å)	Fx (eV/Å)	Fy (eV/Å)	Fz (eV/Å)	work (eV)
C1	0.254	2.694	4.293	0.127	2.570	4.131	-0.103	-22.792	6.550	0.889
C2	-0.111	1.533	2.885	-0.069	1.610	3.055	2.314	11.703	13.346	1.634
C3	-0.129	0.773	2.076	-0.232	0.812	2.162	-0.250	-5.315	-6.950	-0.390
C4	-0.583	-0.084	1.117	-0.434	-0.152	1.108	10.307	19.462	-7.734	0.141
O5	-0.965	-1.023	1.301	-1.007	-1.207	1.284	-11.200	-24.558	5.252	2.450
C6	-0.075	0.200	-0.304	0.127	0.267	-0.271	5.062	9.263	0.132	0.824
O7	0.581	1.425	-0.505	0.611	1.371	-0.358	-3.723	-5.711	1.866	0.236
C8	0.069	-0.694	-1.409	0.049	-0.707	-1.438	-0.683	-0.844	0.530	0.005
C9	-1.339	-0.939	-1.803	-1.421	-1.015	-1.752	-5.367	3.272	8.010	0.300
C10	0.861	-1.935	-1.090	0.796	-1.998	-1.078	-5.523	-3.529	-1.797	0.280
C11	0.648	0.026	-2.494	0.704	-0.057	-2.651	7.232	-5.771	-4.814	0.820
H12	-0.731	2.652	4.668	-0.788	2.686	4.708	-0.686	-0.845	1.870	0.043
H13	0.191	3.393	3.900	0.416	3.540	3.733	0.293	20.488	-11.374	2.489
H14	1.134	2.282	4.812	0.910	2.223	4.802	-0.881	0.643	-0.294	0.081
H15	-2.105	-1.581	-0.968	-1.914	-1.514	-0.923	2.599	1.794	-1.704	0.270
H16	-2.038	-0.036	-1.971	-1.966	-0.102	-1.993	1.698	-1.161	-0.171	0.101
H17	-1.343	-1.569	-2.480	-1.461	-1.667	-2.625	-0.331	-5.494	-7.198	0.811
H18	0.258	-2.371	-0.241	0.323	-2.519	-0.251	1.253	-0.328	-0.812	0.069
H19	1.809	-1.765	-0.876	1.834	-1.785	-0.818	4.200	0.999	1.280	0.080
H20	0.882	-2.707	-2.037	0.798	-2.655	-1.948	-0.384	1.893	2.290	0.167
H21	0.577	-0.727	-3.520	0.648	-0.744	-3.496	0.093	1.474	2.589	0.022
H22	0.196	0.784	-2.860	0.202	0.870	-2.921	-2.973	5.516	-1.678	0.279
H23	1.851	0.191	-2.546	1.749	0.174	-2.457	-2.948	-0.158	0.808	0.188

Sum of the work: 11.787 eV. Energy above the relaxed shape: 11.910 eV

COC[C@H]1N[C@@H]1OC(F)(F)F:

atom	x (Å)	y (Å)	z (Å)	x0 (Å)	y0 (Å)	z0 (Å)	Fx (eV/Å)	Fy (eV/Å)	Fz (eV/Å)	work (eV)
C1	-1.254	-1.169	2.721	-1.204	-1.141	2.654	-4.041	-4.203	-6.557	0.060
O2	-0.881	-0.622	1.378	-0.843	-0.641	1.384	-1.117	-0.379	1.614	-0.013
C3	0.101	-1.404	0.892	0.169	-1.417	0.787	-4.401	-2.855	-8.415	0.311
C4	0.579	-0.861	-0.586	0.478	-0.847	-0.567	-4.755	1.401	3.564	0.284
N5	-0.666	-0.177	-1.379	-0.604	-0.299	-1.403	9.148	-5.146	-8.358	0.698
C6	0.288	0.544	-0.837	0.370	0.590	-0.810	5.053	3.216	1.320	0.299
O7	1.346	1.089	-1.783	1.308	1.146	-1.702	-3.183	2.171	0.588	0.146
C8	0.808	2.276	-2.277	0.960	2.339	-2.211	9.221	1.377	2.668	0.832
F9	0.805	3.360	-1.344	0.851	3.279	-1.262	-1.086	-2.508	-1.575	0.012
F10	2.142	2.768	-3.025	1.904	2.716	-3.055	-4.120	-1.110	0.541	0.511
F11	-0.257	2.177	-2.886	-0.203	2.311	-2.857	-1.904	0.569	-1.738	-0.038
H12	-1.746	-2.352	2.587	-1.564	-2.171	2.579	1.699	3.494	0.533	0.469
H13	-0.410	-1.072	3.151	-0.356	-1.113	3.342	5.554	-0.304	4.035	0.542
H14	-1.934	-0.510	3.042	-2.000	-0.509	3.036	-2.685	2.024	1.458	0.085
H15	-0.266	-2.597	0.665	-0.167	-2.456	0.684	0.537	2.919	0.604	0.238
H16	0.923	-1.542	1.346	1.073	-1.414	1.407	5.853	-0.369	4.426	0.550
H17	1.322	-1.336	-1.141	1.223	-1.388	-1.135	0.546	-0.855	-1.042	-0.008
H18	-1.345	0.020	-0.914	-1.459	-0.245	-0.857	-10.849	1.414	7.090	0.633
H19	0.040	1.306	-0.048	0.065	1.258	-0.018	0.531	-0.855	-0.757	0.016

Sum of the work: 5.626 eV. Energy above the relaxed shape: 5.934 eV